Bond dissociation enthalpy by substituent (calculated, gas phase, 298.15 K, from a machine-learned potential, ±0.02 eV):

{"substituent": "vinyl", "molecule": "C=CC(C)(C)CC#N", "product": "C=C[C](C)C + [CH2]C#N", "bond_dissociation_enthalpy_ev": 2.914}
{"substituent": "phenyl", "molecule": "CC(C)(CC#N)c1ccccc1", "product": "C[C](C)c1ccccc1 + [CH2]C#N", "bond_dissociation_enthalpy_ev": 3.036}
{"substituent": "formyl", "molecule": "CC(C)(C=O)CC#N", "product": "C[C](C)C=O + [CH2]C#N", "bond_dissociation_enthalpy_ev": 3.045}
{"substituent": "ethynyl", "molecule": "C#CC(C)(C)CC#N", "product": "C#C[C](C)C + [CH2]C#N", "bond_dissociation_enthalpy_ev": 3.045}
{"substituent": "cyano", "molecule": "CC(C)(C#N)CC#N", "product": "C[C](C)C#N + [CH2]C#N", "bond_dissociation_enthalpy_ev": 3.105}
{"substituent": "acetyl", "molecule": "CC(=O)C(C)(C)CC#N", "product": "C[C](C)C(C)=O + [CH2]C#N", "bond_dissociation_enthalpy_ev": 3.125}
{"substituent": "carboxy", "molecule": "CC(C)(CC#N)C(=O)O", "product": "C[C](C)C(=O)O + [CH2]C#N", "bond_dissociation_enthalpy_ev": 3.183}
{"substituent": "methoxycarbonyl", "molecule": "COC(=O)C(C)(C)CC#N", "product": "COC(=O)[C](C)C + [CH2]C#N", "bond_dissociation_enthalpy_ev": 3.211}
{"substituent": "dimethylamino", "molecule": "CN(C)C(C)(C)CC#N", "product": "C[C](C)N(C)C + [CH2]C#N", "bond_dissociation_enthalpy_ev": 3.235}
{"substituent": "carbamoyl", "molecule": "CC(C)(CC#N)C(N)=O", "product": "C[C](C)C(N)=O + [CH2]C#N", "bond_dissociation_enthalpy_ev": 3.249}
{"substituent": "nitro", "molecule": "CC(C)(CC#N)[N+](=O)[O-]", "product": "C[C](C)[N+](=O)[O-] + [CH2]C#N", "bond_dissociation_enthalpy_ev": 3.279}
{"substituent": "methylthio", "molecule": "CSC(C)(C)CC#N", "product": "CS[C](C)C + [CH2]C#N", "bond_dissociation_enthalpy_ev": 3.308}
{"substituent": "mercapto", "molecule": "CC(C)(S)CC#N", "product": "C[C](C)S + [CH2]C#N", "bond_dissociation_enthalpy_ev": 3.348}
{"substituent": "amino", "molecule": "CC(C)(N)CC#N", "product": "C[C](C)N + [CH2]C#N", "bond_dissociation_enthalpy_ev": 3.349}
{"substituent": "tert-butyl", "molecule": "CC(C)(C)C(C)(C)CC#N", "product": "C[C](C)C(C)(C)C + [CH2]C#N", "bond_dissociation_enthalpy_ev": 3.433}
{"substituent": "methoxy", "molecule": "COC(C)(C)CC#N", "product": "CO[C](C)C + [CH2]C#N", "bond_dissociation_enthalpy_ev": 3.453}
{"substituent": "cyclopropyl", "molecule": "CC(C)(CC#N)C1CC1", "product": "C[C](C)C1CC1 + [CH2]C#N", "bond_dissociation_enthalpy_ev": 3.463}
{"substituent": "methylsulfonyl", "molecule": "CC(C)(CC#N)S(C)(=O)=O", "product": "C[C](C)S(C)(=O)=O + [CH2]C#N", "bond_dissociation_enthalpy_ev": 3.467}
{"substituent": "acetamido", "molecule": "CC(=O)NC(C)(C)CC#N", "product": "C[C](C)NC(C)=O + [CH2]C#N", "bond_dissociation_enthalpy_ev": 3.470}
{"substituent": "chloro", "molecule": "CC(C)(Cl)CC#N", "product": "C[C](C)Cl + [CH2]C#N", "bond_dissociation_enthalpy_ev": 3.478}
{"substituent": "hydroxy", "molecule": "CC(C)(O)CC#N", "product": "C[C](C)O + [CH2]C#N", "bond_dissociation_enthalpy_ev": 3.497}
{"substituent": "isopropyl", "molecule": "CC(C)C(C)(C)CC#N", "product": "C[C](C)C(C)C + [CH2]C#N", "bond_dissociation_enthalpy_ev": 3.501}
{"substituent": "bromo", "molecule": "CC(C)(Br)CC#N", "product": "C[C](C)Br + [CH2]C#N", "bond_dissociation_enthalpy_ev": 3.506}
{"substituent": "trifluoromethyl", "molecule": "CC(C)(CC#N)C(F)(F)F", "product": "C[C](C)C(F)(F)F + [CH2]C#N", "bond_dissociation_enthalpy_ev": 3.534}
{"substituent": "ethyl", "molecule": "CCC(C)(C)CC#N", "product": "CC[C](C)C + [CH2]C#N", "bond_dissociation_enthalpy_ev": 3.550}
{"substituent": "methyl", "molecule": "CC(C)(C)CC#N", "product": "C[C](C)C + [CH2]C#N", "bond_dissociation_enthalpy_ev": 3.559}
{"substituent": "acetoxy", "molecule": "CC(=O)OC(C)(C)CC#N", "product": "C[C](C)OC(C)=O + [CH2]C#N", "bond_dissociation_enthalpy_ev": 3.575}
{"substituent": "H", "molecule": "CC(C)CC#N", "product": "C[CH]C + [CH2]C#N", "bond_dissociation_enthalpy_ev": 3.581}
{"substituent": "benzyl", "molecule": "CC(C)(CC#N)Cc1ccccc1", "product": "C[C](C)Cc1ccccc1 + [CH2]C#N", "bond_dissociation_enthalpy_ev": 3.584}
{"substituent": "hydroxymethyl", "molecule": "CC(C)(CO)CC#N", "product": "C[C](C)CO + [CH2]C#N", "bond_dissociation_enthalpy_ev": 3.602}
{"substituent": "aminomethyl", "molecule": "CC(C)(CN)CC#N", "product": "C[C](C)CN + [CH2]C#N", "bond_dissociation_enthalpy_ev": 3.615}
{"substituent": "fluoro", "molecule": "CC(C)(F)CC#N", "product": "C[C](C)F + [CH2]C#N", "bond_dissociation_enthalpy_ev": 3.622}

{"substituent": "vinyl", "molecule": "C=CCOC(=O)C(N)c1ccccc1", "product": "C=C[CH]OC(=O)C(N)c1ccccc1 + [H]", "bond_dissociation_enthalpy_ev": 3.635}
{"substituent": "phenyl", "molecule": "NC(C(=O)OCc1ccccc1)c1ccccc1", "product": "NC(C(=O)O[CH]c1ccccc1)c1ccccc1 + [H]", "bond_dissociation_enthalpy_ev": 3.802}
{"substituent": "ethynyl", "molecule": "C#CCOC(=O)C(N)c1ccccc1", "product": "C#C[CH]OC(=O)C(N)c1ccccc1 + [H]", "bond_dissociation_enthalpy_ev": 3.806}
{"substituent": "formyl", "molecule": "NC(C(=O)OCC=O)c1ccccc1", "product": "NC(C(=O)O[CH]C=O)c1ccccc1 + [H]", "bond_dissociation_enthalpy_ev": 3.844}
{"substituent": "cyano", "molecule": "N#CCOC(=O)C(N)c1ccccc1", "product": "N#C[CH]OC(=O)C(N)c1ccccc1 + [H]", "bond_dissociation_enthalpy_ev": 3.939}
{"substituent": "acetyl", "molecule": "CC(=O)COC(=O)C(N)c1ccccc1", "product": "CC(=O)[CH]OC(=O)C(N)c1ccccc1 + [H]", "bond_dissociation_enthalpy_ev": 4.010}
{"substituent": "carboxy", "molecule": "NC(C(=O)OCC(=O)O)c1ccccc1", "product": "NC(C(=O)O[CH]C(=O)O)c1ccccc1 + [H]", "bond_dissociation_enthalpy_ev": 4.050}
{"substituent": "carbamoyl", "molecule": "NC(=O)COC(=O)C(N)c1ccccc1", "product": "NC(=O)[CH]OC(=O)C(N)c1ccccc1 + [H]", "bond_dissociation_enthalpy_ev": 4.104}
{"substituent": "methoxycarbonyl", "molecule": "COC(=O)COC(=O)C(N)c1ccccc1", "product": "COC(=O)[CH]OC(=O)C(N)c1ccccc1 + [H]", "bond_dissociation_enthalpy_ev": 4.115}
{"substituent": "methylthio", "molecule": "CSCOC(=O)C(N)c1ccccc1", "product": "CS[CH]OC(=O)C(N)c1ccccc1 + [H]", "bond_dissociation_enthalpy_ev": 4.138}
{"substituent": "cyclopropyl", "molecule": "NC(C(=O)OCC1CC1)c1ccccc1", "product": "NC(C(=O)O[CH]C1CC1)c1ccccc1 + [H]", "bond_dissociation_enthalpy_ev": 4.180}
{"substituent": "dimethylamino", "molecule": "CN(C)COC(=O)C(N)c1ccccc1", "product": "CN(C)[CH]OC(=O)C(N)c1ccccc1 + [H]", "bond_dissociation_enthalpy_ev": 4.206}
{"substituent": "mercapto", "molecule": "NC(C(=O)OCS)c1ccccc1", "product": "NC(C(=O)O[CH]S)c1ccccc1 + [H]", "bond_dissociation_enthalpy_ev": 4.214}
{"substituent": "methyl", "molecule": "CCOC(=O)C(N)c1ccccc1", "product": "C[CH]OC(=O)C(N)c1ccccc1 + [H]", "bond_dissociation_enthalpy_ev": 4.255}
{"substituent": "methoxy", "molecule": "COCOC(=O)C(N)c1ccccc1", "product": "CO[CH]OC(=O)C(N)c1ccccc1 + [H]", "bond_dissociation_enthalpy_ev": 4.259}
{"substituent": "hydroxy", "molecule": "NC(C(=O)OCO)c1ccccc1", "product": "NC(C(=O)O[CH]O)c1ccccc1 + [H]", "bond_dissociation_enthalpy_ev": 4.260}
{"substituent": "chloro", "molecule": "NC(C(=O)OCCl)c1ccccc1", "product": "NC(C(=O)O[CH]Cl)c1ccccc1 + [H]", "bond_dissociation_enthalpy_ev": 4.281}
{"substituent": "aminomethyl", "molecule": "NCCOC(=O)C(N)c1ccccc1", "product": "NC[CH]OC(=O)C(N)c1ccccc1 + [H]", "bond_dissociation_enthalpy_ev": 4.281}
{"substituent": "ethyl", "molecule": "CCCOC(=O)C(N)c1ccccc1", "product": "CC[CH]OC(=O)C(N)c1ccccc1 + [H]", "bond_dissociation_enthalpy_ev": 4.298}
{"substituent": "acetamido", "molecule": "CC(=O)NCOC(=O)C(N)c1ccccc1", "product": "CC(=O)N[CH]OC(=O)C(N)c1ccccc1 + [H]", "bond_dissociation_enthalpy_ev": 4.300}
{"substituent": "isopropyl", "molecule": "CC(C)COC(=O)C(N)c1ccccc1", "product": "CC(C)[CH]OC(=O)C(N)c1ccccc1 + [H]", "bond_dissociation_enthalpy_ev": 4.305}
{"substituent": "H", "molecule": "COC(=O)C(N)c1ccccc1", "product": "[CH2]OC(=O)C(N)c1ccccc1 + [H]", "bond_dissociation_enthalpy_ev": 4.324}
{"substituent": "nitro", "molecule": "NC(C(=O)OC[N+](=O)[O-])c1ccccc1", "product": "NC(C(=O)O[CH][N+](=O)[O-])c1ccccc1 + [H]", "bond_dissociation_enthalpy_ev": 4.325}
{"substituent": "methylsulfonyl", "molecule": "CS(=O)(=O)COC(=O)C(N)c1ccccc1", "product": "CS(=O)(=O)[CH]OC(=O)C(N)c1ccccc1 + [H]", "bond_dissociation_enthalpy_ev": 4.327}
{"substituent": "amino", "molecule": "NCOC(=O)C(N)c1ccccc1", "product": "N[CH]OC(=O)C(N)c1ccccc1 + [H]", "bond_dissociation_enthalpy_ev": 4.330}
{"substituent": "tert-butyl", "molecule": "CC(C)(C)COC(=O)C(N)c1ccccc1", "product": "CC(C)(C)[CH]OC(=O)C(N)c1ccccc1 + [H]", "bond_dissociation_enthalpy_ev": 4.331}
{"substituent": "bromo", "molecule": "NC(C(=O)OCBr)c1ccccc1", "product": "NC(C(=O)O[CH]Br)c1ccccc1 + [H]", "bond_dissociation_enthalpy_ev": 4.336}
{"substituent": "trifluoromethyl", "molecule": "NC(C(=O)OCC(F)(F)F)c1ccccc1", "product": "NC(C(=O)O[CH]C(F)(F)F)c1ccccc1 + [H]", "bond_dissociation_enthalpy_ev": 4.342}
{"substituent": "hydroxymethyl", "molecule": "NC(C(=O)OCCO)c1ccccc1", "product": "NC(C(=O)O[CH]CO)c1ccccc1 + [H]", "bond_dissociation_enthalpy_ev": 4.344}
{"substituent": "acetoxy", "molecule": "CC(=O)OCOC(=O)C(N)c1ccccc1", "product": "CC(=O)O[CH]OC(=O)C(N)c1ccccc1 + [H]", "bond_dissociation_enthalpy_ev": 4.359}
{"substituent": "fluoro", "molecule": "NC(C(=O)OCF)c1ccccc1", "product": "NC(C(=O)O[CH]F)c1ccccc1 + [H]", "bond_dissociation_enthalpy_ev": 4.416}

{"substituent": "2-furyl", "molecule": "CP(C)(=O)Cc1ccco1", "product": "C[P](C)=O + [CH2]c1ccco1", "bond_dissociation_enthalpy_ev": 3.064}
{"substituent": "vinyl", "molecule": "C=CCP(C)(C)=O", "product": "[CH2]C=C + C[P](C)=O", "bond_dissociation_enthalpy_ev": 3.082}
{"substituent": "4-cyanophenyl", "molecule": "CP(C)(=O)Cc1ccc(C#N)cc1", "product": "C[P](C)=O + [CH2]c1ccc(C#N)cc1", "bond_dissociation_enthalpy_ev": 3.187}
{"substituent": "4-nitrophenyl", "molecule": "CP(C)(=O)Cc1ccc([N+](=O)[O-])cc1", "product": "C[P](C)=O + [CH2]c1ccc([N+](=O)[O-])cc1", "bond_dissociation_enthalpy_ev": 3.188}
{"substituent": "4-chlorophenyl", "molecule": "CP(C)(=O)Cc1ccc(Cl)cc1", "product": "C[P](C)=O + [CH2]c1ccc(Cl)cc1", "bond_dissociation_enthalpy_ev": 3.206}
{"substituent": "4-(trifluoromethyl)phenyl", "molecule": "CP(C)(=O)Cc1ccc(C(F)(F)F)cc1", "product": "C[P](C)=O + [CH2]c1ccc(C(F)(F)F)cc1", "bond_dissociation_enthalpy_ev": 3.217}
{"substituent": "4-fluorophenyl", "molecule": "CP(C)(=O)Cc1ccc(F)cc1", "product": "C[P](C)=O + [CH2]c1ccc(F)cc1", "bond_dissociation_enthalpy_ev": 3.223}
{"substituent": "ethynyl", "molecule": "C#CCP(C)(C)=O", "product": "C#C[CH2] + C[P](C)=O", "bond_dissociation_enthalpy_ev": 3.251}
{"substituent": "dimethylamino", "molecule": "CN(C)CP(C)(C)=O", "product": "[CH2]N(C)C + C[P](C)=O", "bond_dissociation_enthalpy_ev": 3.259}
{"substituent": "formyl", "molecule": "CP(C)(=O)CC=O", "product": "C[P](C)=O + [CH2]C=O", "bond_dissociation_enthalpy_ev": 3.382}
{"substituent": "methylthio", "molecule": "CSCP(C)(C)=O", "product": "[CH2]SC + C[P](C)=O", "bond_dissociation_enthalpy_ev": 3.386}
{"substituent": "cyano", "molecule": "CP(C)(=O)CC#N", "product": "C[P](C)=O + [CH2]C#N", "bond_dissociation_enthalpy_ev": 3.404}
{"substituent": "acetamido", "molecule": "CC(=O)NCP(C)(C)=O", "product": "[CH2]NC(C)=O + C[P](C)=O", "bond_dissociation_enthalpy_ev": 3.410}
{"substituent": "methoxy", "molecule": "COCP(C)(C)=O", "product": "[CH2]OC + C[P](C)=O", "bond_dissociation_enthalpy_ev": 3.435}
{"substituent": "mercapto", "molecule": "CP(C)(=O)CS", "product": "C[P](C)=O + [CH2]S", "bond_dissociation_enthalpy_ev": 3.444}
{"substituent": "hydroxy", "molecule": "CP(C)(=O)CO", "product": "C[P](C)=O + [CH2]O", "bond_dissociation_enthalpy_ev": 3.467}
{"substituent": "acetyl", "molecule": "CC(=O)CP(C)(C)=O", "product": "[CH2]C(C)=O + C[P](C)=O", "bond_dissociation_enthalpy_ev": 3.521}
{"substituent": "methoxycarbonyl", "molecule": "COC(=O)CP(C)(C)=O", "product": "[CH2]C(=O)OC + C[P](C)=O", "bond_dissociation_enthalpy_ev": 3.546}
{"substituent": "trifluoromethoxy", "molecule": "CP(C)(=O)COC(F)(F)F", "product": "C[P](C)=O + [CH2]OC(F)(F)F", "bond_dissociation_enthalpy_ev": 3.556}
{"substituent": "fluoro", "molecule": "CP(C)(=O)CF", "product": "C[P](C)=O + [CH2]F", "bond_dissociation_enthalpy_ev": 3.563}
{"substituent": "cyclopropyl", "molecule": "CP(C)(=O)CC1CC1", "product": "C[P](C)=O + [CH2]C1CC1", "bond_dissociation_enthalpy_ev": 3.570}
{"substituent": "carboxy", "molecule": "CP(C)(=O)CC(=O)O", "product": "C[P](C)=O + [CH2]C(=O)O", "bond_dissociation_enthalpy_ev": 3.577}
{"substituent": "oxiranyl", "molecule": "CP(C)(=O)CC1CO1", "product": "C[P](C)=O + [CH2]C1CO1", "bond_dissociation_enthalpy_ev": 3.612}
{"substituent": "cyclobutyl", "molecule": "CP(C)(=O)CC1CCC1", "product": "C[P](C)=O + [CH2]C1CCC1", "bond_dissociation_enthalpy_ev": 3.657}
{"substituent": "methyl", "molecule": "CCP(C)(C)=O", "product": "[CH2]C + C[P](C)=O", "bond_dissociation_enthalpy_ev": 3.659}
{"substituent": "tert-butyl", "molecule": "CC(C)(C)CP(C)(C)=O", "product": "[CH2]C(C)(C)C + C[P](C)=O", "bond_dissociation_enthalpy_ev": 3.660}
{"substituent": "isopropyl", "molecule": "CC(C)CP(C)(C)=O", "product": "[CH2]C(C)C + C[P](C)=O", "bond_dissociation_enthalpy_ev": 3.675}
{"substituent": "ethyl", "molecule": "CCCP(C)(C)=O", "product": "[CH2]CC + C[P](C)=O", "bond_dissociation_enthalpy_ev": 3.679}
{"substituent": "allyl", "molecule": "C=CCCP(C)(C)=O", "product": "[CH2]CC=C + C[P](C)=O", "bond_dissociation_enthalpy_ev": 3.690}
{"substituent": "methylsulfinyl", "molecule": "CS(=O)CP(C)(C)=O", "product": "[CH2]S(C)=O + C[P](C)=O", "bond_dissociation_enthalpy_ev": 3.699}
{"substituent": "trifluoromethyl", "molecule": "CP(C)(=O)CC(F)(F)F", "product": "C[P](C)=O + [CH2]C(F)(F)F", "bond_dissociation_enthalpy_ev": 3.707}
{"substituent": "silyl", "molecule": "CP(C)(=O)C[SiH3]", "product": "C[P](C)=O + [CH2][SiH3]", "bond_dissociation_enthalpy_ev": 3.711}
{"substituent": "fluoromethyl", "molecule": "CP(C)(=O)CCF", "product": "C[P](C)=O + [CH2]CF", "bond_dissociation_enthalpy_ev": 3.716}
{"substituent": "methoxymethyl", "molecule": "COCCP(C)(C)=O", "product": "[CH2]COC + C[P](C)=O", "bond_dissociation_enthalpy_ev": 3.751}
{"substituent": "benzyl", "molecule": "CP(C)(=O)CCc1ccccc1", "product": "C[P](C)=O + [CH2]Cc1ccccc1", "bond_dissociation_enthalpy_ev": 3.755}
{"substituent": "H", "molecule": "trimethylphosphine oxide, CP(C)(C)=O", "product": "[CH3] + C[P](C)=O", "bond_dissociation_enthalpy_ev": 3.756}
{"substituent": "aminomethyl", "molecule": "CP(C)(=O)CCN", "product": "C[P](C)=O + [CH2]CN", "bond_dissociation_enthalpy_ev": 3.756}
{"substituent": "2-oxopropyl", "molecule": "CC(=O)CCP(C)(C)=O", "product": "[CH2]CC(C)=O + C[P](C)=O", "bond_dissociation_enthalpy_ev": 3.756}
{"substituent": "trimethylsilyl", "molecule": "C[Si](C)(C)CP(C)(C)=O", "product": "[CH2][Si](C)(C)C + C[P](C)=O", "bond_dissociation_enthalpy_ev": 3.798}
{"substituent": "methylsulfonyl", "molecule": "CP(C)(=O)CS(C)(=O)=O", "product": "C[P](C)=O + [CH2]S(C)(=O)=O", "bond_dissociation_enthalpy_ev": 3.864}